A relaxed molecule, calculated positions (Å). Atoms in no particular order

atom x y z
C1 -1.063 -1.946 2.196
H2 -1.448 -2.351 1.253
H3 0.651 -3.967 3.146
H4 2.953 1.316 -2.922
C5 -2.058 -2.712 4.307
C6 -0.088 2.646 -2.296
H7 -1.246 -0.262 0.321
H8 -0.748 3.441 -2.604
C9 -0.412 -4.202 3.174
H10 1.728 -0.710 0.977
H11 0.654 5.049 -3.438
C12 -1.217 -2.946 3.299
H13 -0.059 4.016 -4.702
O14 0.324 -1.669 2.038
H15 2.194 -0.264 -1.189
C16 0.302 0.714 -0.862
C17 -0.507 1.758 -1.306
H18 -2.212 -3.442 5.090
H19 -0.649 -4.721 2.244
C20 0.876 4.371 -4.264
C21 1.989 1.437 -2.450
C22 1.171 2.489 -2.866
H23 -1.603 -1.026 2.427
H24 -1.484 1.894 -0.862
O25 1.684 3.293 -3.838
H26 -0.603 -4.875 4.007
H27 1.451 4.897 -5.019
C28 -0.174 -0.177 0.204
C29 0.653 -0.824 1.035
C30 1.556 0.563 -1.471
H31 -2.615 -1.788 4.369

Bonds of each atom but hydrogen, with their lengths:
C1: H2 1.096, C12 1.497, O14 1.423, H23 1.091
C5: C12 1.333, H18 1.082, H31 1.081
C6: H8 1.078, C17 1.394, C22 1.391
C9: H3 1.089, C12 1.497, H19 1.091, H26 1.088
C12: C1 1.497, C5 1.333, C9 1.497
O14: C1 1.423, C29 1.352
C16: C17 1.393, C28 1.469, C30 1.402
C17: C6 1.394, C16 1.393, H24 1.082
C20: H11 1.091, H13 1.092, O25 1.413, H27 1.085
C21: H4 1.080, C22 1.396, C30 1.382
C22: C6 1.391, C21 1.396, O25 1.362
O25: C20 1.413, C22 1.362
C28: H7 1.082, C16 1.469, C29 1.339
C29: H10 1.083, O14 1.352, C28 1.339
C30: H15 1.082, C16 1.402, C21 1.382

Double bonds: C5=C12, C28=C29
Aromatic bonds: C6:C17, C6:C22, C16:C17, C16:C30, C21:C22, C21:C30

SMILES: C=C(C)CO/C=C/c1ccc(OC)cc1

Atoms in the order of the SMILES: C5, C12, C9, C1, O14, C29, C28, C16, C17, C6, C22, O25, C20, C21, C30